**Computed proton affinities (gas phase, 298.15 K, ±0.5 kcal/mol)**

**COc1ccc2c(F)ccc(S)c2c1OC**

| ion formed | atom | proton affinity (kcal/mol) |
| --- | --- | --- |
| COc1ccc2c(F)ccc(S)c2c1[OH+]C | O | 208.0 |
| COc1ccc2c(F)ccc([SH2+])c2c1OC | S | 202.8 |
| COc1c([OH+]C)ccc2c(F)ccc(S)c12 | O | 195.9 |

**CC(=O)OCC(S)Br**

| ion formed | atom | proton affinity (kcal/mol) |
| --- | --- | --- |
| CC(=[OH+])OCC(S)Br | O | 195.1 |
| CC(=O)OCC([SH2+])Br | S | 186.7 |
| CC(=O)[OH+]CC(S)Br | O | 180.3 |

**FC(F)(F)C1CS1**

| ion formed | atom | proton affinity (kcal/mol) |
| --- | --- | --- |
| FC(F)(F)C1C[SH+]1 | S | 181.8 |

**COC(=O)c1ccc(O)[nH]1**

| ion formed | atom | proton affinity (kcal/mol) |
| --- | --- | --- |
| COC(=[OH+])c1ccc(O)[nH]1 | O | 211.1 |
| COC(=O)c1ccc([OH2+])[nH]1 | O | 168.6 |